Relaxed molecules, calculated positions (Å). Atoms in no particular order

{"atoms": ["C", "H", "H", "C", "H", "C", "H", "N", "O", "H", "N", "O", "O", "N", "H", "H"],
 "positions": [[-0.904, -0.347, -0.216], [0.245, 1.815, -1.712], [0.125, 0.96, -3.09], [-1.088, 0.267, -1.592], [1.676, -1.51, 1.489], [0.726, -0.991, 1.414], [1.086, -0.266, -0.529], [0.892, 0.24, 2.308], [0.776, 1.343, 1.809], [-1.942, 0.942, -1.517], [0.141, 0.88, -2.085], [-1.835, -0.573, 0.527], [1.148, 0.0, 3.474], [0.394, -0.654, 0.094], [-0.069, -1.561, 1.884], [-1.372, -0.545, -2.261]]}

Bonds of each atom but hydrogen, with their lengths:
C1: C4 1.518, O12 1.212, N14 1.369
C4: C1 1.518, H10 1.091, N11 1.459, H16 1.090
C6: H5 1.085, N8 1.530, N14 1.402, H15 1.085
N8: C6 1.530, O9 1.216, O13 1.218
O9: N8 1.216
N11: H2 1.012, H3 1.008, C4 1.459
O12: C1 1.212
O13: N8 1.218
N14: C1 1.369, C6 1.402, H7 1.009

Double bonds: C1=O12, N8=O9

SMILES: NCC(=O)NC[N+](=O)[O-]

Atoms in the order of the SMILES: N11, C4, C1, O12, N14, C6, N8, O9, O13


{"atoms": ["H", "C", "H", "C", "H", "C", "C", "C", "H", "H", "O", "H", "C", "C", "C", "H", "C", "C", "H", "H", "H", "Cl", "H", "C", "H", "H", "C", "C"],
 "positions": [[-3.156, 1.092, -0.889], [1.973, -1.927, -1.049], [2.541, -1.982, -1.969], [0.144, 2.051, -0.67], [-2.257, -0.384, 0.923], [0.817, -3.019, 0.74], [1.492, 1.724, -1.224], [1.67, -0.675, -0.502], [-2.074, 2.357, 2.27], [3.088, 0.473, -1.674], [0.007, 3.016, 0.053], [-0.763, 0.189, -1.237], [1.544, -3.098, -0.442], [2.124, 0.543, -1.183], [0.959, -0.627, 0.699], [1.769, -4.062, -0.872], [-2.122, 1.28, 2.178], [-2.295, 1.441, -0.315], [0.751, 0.326, 1.167], [-2.43, 2.505, -0.126], [-0.025, -1.75, 2.248], [0.28, -4.473, 1.507], [-1.211, 1.583, -2.186], [-2.23, 0.699, 0.984], [-2.078, 0.697, 3.087], [1.994, 2.57, -1.678], [0.526, -1.792, 1.32], [-1.04, 1.242, -1.16]]}

Bonds of each atom but hydrogen, with their lengths:
C2: H3 1.083, C8 1.399, C13 1.387
C4: C7 1.494, O11 1.214, C28 1.515
C6: C13 1.390, Cl22 1.729, C27 1.388
C7: C4 1.494, C14 1.340, H26 1.083
C8: C2 1.399, C14 1.467, C15 1.397
O11: C4 1.214
C13: C2 1.387, C6 1.390, H16 1.079
C14: C7 1.340, C8 1.467, H10 1.084
C15: C8 1.397, H19 1.082, C27 1.389
C17: H9 1.082, C24 1.332, H25 1.081
C18: H1 1.092, H20 1.089, C24 1.497, C28 1.526
Cl22: C6 1.729
C24: H5 1.085, C17 1.332, C18 1.497
C27: C6 1.388, C15 1.389, H21 1.080
C28: C4 1.515, H12 1.092, C18 1.526, H23 1.095

Double bonds: C4=O11, C7=C14, C17=C24
Aromatic bonds: C2:C8, C2:C13, C6:C13, C6:C27, C8:C15, C15:C27

SMILES: C=CCCC(=O)/C=C\c1ccc(Cl)cc1

Atoms in the order of the SMILES: C17, C24, C18, C28, C4, O11, C7, C14, C8, C15, C27, C6, Cl22, C13, C2


{"atoms": ["H", "C", "H", "C", "C", "C", "H", "H", "C", "C", "H", "N", "H", "C", "C", "H", "H", "C", "H", "H", "H", "H", "C", "H", "O", "H", "O", "H", "H", "H"],
 "positions": [[2.527, -1.482, -1.787], [0.486, 1.993, -0.485], [-1.647, -2.499, -0.146], [-2.05, -0.939, 1.173], [-1.659, 0.121, 2.155], [0.869, -2.126, -2.908], [2.042, 3.195, 0.338], [-2.017, 1.761, 0.988], [1.268, 1.045, -1.372], [0.276, -1.796, 0.71], [-3.114, -0.999, 0.973], [-2.373, 1.361, 1.848], [-0.192, -2.033, -3.099], [-1.223, -1.778, 0.542], [1.202, 2.594, 0.69], [-0.325, -0.38, -1.389], [2.335, 1.077, -1.147], [1.465, -1.379, -1.98], [-0.571, 0.229, 2.178], [0.553, -1.862, 1.76], [0.524, 3.206, 1.275], [-1.978, -0.201, 3.15], [0.742, -0.366, -1.148], [-2.214, 2.042, 2.578], [0.921, -0.611, 0.244], [1.613, 1.785, 1.294], [-0.685, 2.216, -0.716], [1.109, 1.325, -2.412], [1.422, -2.838, -3.503], [0.692, -2.666, 0.197]]}

Bonds of each atom but hydrogen, with their lengths:
C2: C9 1.516, C15 1.501, O27 1.214
C4: C5 1.497, H11 1.084, C14 1.336
C5: C4 1.497, N12 1.463, H19 1.094, H22 1.093
C6: H13 1.082, C18 1.332, H29 1.080
C9: C2 1.516, H17 1.091, C23 1.522, H28 1.089
C10: C14 1.508, H20 1.088, O25 1.427, H30 1.092
N12: C5 1.463, H8 1.013, H24 1.011
C14: H3 1.083, C4 1.336, C10 1.508
C15: C2 1.501, H7 1.091, H21 1.085, H26 1.090
C18: H1 1.084, C6 1.332, C23 1.497
C23: C9 1.522, H16 1.094, C18 1.497, O25 1.425
O25: C10 1.427, C23 1.425
O27: C2 1.214

Double bonds: C2=O27, C4=C14, C6=C18

SMILES: C=C[C@H](CC(C)=O)OC/C=C\CN

Atoms in the order of the SMILES: C6, C18, C23, C9, C2, C15, O27, O25, C10, C14, C4, C5, N12


{"atoms": ["H", "H", "C", "H", "H", "C", "H", "C", "H", "H", "C", "C", "H", "C", "H", "H", "H", "H", "H", "C", "H", "H", "C", "C", "H", "H", "C", "C", "H", "O", "H", "H", "C"],
 "positions": [[3.75, 1.544, -2.38], [-0.659, 2.191, -0.885], [-1.883, -3.051, 1.951], [-4.044, -3.387, 1.98], [-3.24, -4.51, 0.87], [-3.087, -2.311, 0.333], [2.485, 3.682, -2.018], [2.895, 0.99, -1.989], [2.588, 2.812, 0.932], [3.947, 2.757, -0.198], [3.093, 2.198, 0.185], [2.142, 1.841, -0.961], [-3.986, -1.766, 0.063], [-0.281, 1.289, -0.423], [3.468, 1.301, 0.677], [-0.251, -0.643, 1.658], [-2.55, -2.588, -0.576], [-2.707, -1.039, 2.042], [1.352, 0.089, 0.085], [1.025, 1.007, -0.394], [1.109, 3.751, -0.915], [3.267, 0.069, -1.537], [1.639, 3.116, -1.625], [-3.205, -3.511, 1.297], [-1.782, -3.136, 3.032], [0.967, 2.894, -2.454], [-0.941, -0.872, 0.84], [-2.13, -1.651, 1.348], [-1.026, -3.531, 1.475], [-2.497, 0.785, 0.116], [2.247, 0.725, -2.824], [-0.375, -1.476, 0.125], [-1.332, 0.431, 0.169]]}

Bonds of each atom but hydrogen, with their lengths:
C3: C24 1.545, H25 1.089, C28 1.544, H29 1.092
C6: H13 1.085, H17 1.092, C24 1.544, C28 1.543
C8: H1 1.091, C12 1.532, H22 1.091, H31 1.090
C11: H9 1.091, H10 1.090, C12 1.531, H15 1.090
C12: C8 1.532, C11 1.531, C20 1.505, C23 1.523
C14: H2 1.082, C20 1.336, C33 1.480
C20: C12 1.505, C14 1.336, H19 1.086
C23: H7 1.091, C12 1.523, H21 1.090, H26 1.090
C24: C3 1.545, H4 1.089, H5 1.087, C6 1.544
C27: H16 1.094, C28 1.510, H32 1.094, C33 1.517
C28: C3 1.544, C6 1.543, H18 1.090, C27 1.510
O30: C33 1.219
C33: C14 1.480, C27 1.517, O30 1.219

Double bonds: C14=C20, O30=C33

SMILES: CC(C)(C)/C=C/C(=O)CC1CCC1

Atoms in the order of the SMILES: C23, C12, C11, C8, C20, C14, C33, O30, C27, C28, C6, C24, C3